## Enthalpies of isomers, computed (isolated molecules, 298.15 K)

### C8H10O2 (±0.8 kJ/mol)

isomer,enthalpy above the lowest of these (kJ/mol)
C#CC/C=C\[C@@H](O)OC=C,9
C#CC/C=C/[C@@H](O)OC=C,0

### C13H18N2S (±1.1 kJ/mol)

isomer,enthalpy above the lowest of these (kJ/mol)
c1cc(C[C@@]23CCC[C@H]2CSCC3)ncn1,6
c1cc(C[C@@]23CCC[C@@H]2CSCC3)ncn1,0

### C6H13NOSSi (±0.8 kJ/mol)

isomer,enthalpy above the lowest of these (kJ/mol)
C=C[C@@H](N/C=C\[SiH3])[S@@](C)=O,12
C=C[C@@H](N/C=C\[SiH3])[S@](C)=O,10
C=C[C@@H](N/C=C/[SiH3])[S@@](C)=O,1
C=C[C@@H](N/C=C/[SiH3])[S@](C)=O,0

### C15H23ClFN3O (±1.3 kJ/mol)

isomer,enthalpy above the lowest of these (kJ/mol)
CC(=O)NCC[C@@H]1C[C@@H](C#C[C@@H]2CC[C@@H](F)CN2)N[C@@H]1Cl,11
CC(=O)NCC[C@@H]1C[C@H](C#C[C@@H]2CC[C@H](F)CN2)N[C@H]1Cl,4
CC(=O)NCC[C@@H]1C[C@@H](C#C[C@@H]2CC[C@@H](F)CN2)N[C@H]1Cl,0

### C10H8N2S (±2 kJ/mol)

isomer,enthalpy above the lowest of these (kJ/mol)
CC#Cc1cc(-c2cccs2)n[nH]1,189
C#Cc1nc2ccc(SC)cc2[nH]1,135
Sc1ccc(-c2ccccc2)nn1,84
N#Cc1ccc(C[C@@H](S)C#N)cc1,42
Sc1cnc(-c2ccccc2)cn1,10
CSc1cccc2cc(C#N)[nH]c12,0

### C12H11NO3 (±3 kJ/mol)

isomer,enthalpy above the lowest of these (kJ/mol)
C#CCNC(=O)c1cccc(C(=O)OC)c1,114
C#CCOC(=O)c1cccc(NC(C)=O)c1,106
C#CCC(=O)Nc1cccc(OC(C)=O)c1,101
C#CCC(=O)Nc1cccc(C(=O)OC)c1,97
C#Cc1cccc(NC(=O)CC(=O)OC)c1,95
C#Cc1cccc(NC(=O)COC(C)=O)c1,93
C#Cc1cccc(C(=O)OCNC(C)=O)c1,75
O=C(O)Cc1ccc(Oc2ccccc2)[nH]1,0